Isomers, calculated (gas phase, 298.15 K, machine-learned potential, ±0.9 kJ/mol)

**C11H15N**

{"isomer": "N#CC[C@H]1C=CCC[C@@H]1C1CC1", "delta_h_relative_to_the_lowest_isomer_listed_kj_per_mol": 0.0}
{"isomer": "N#CC[C@H]1C=CCC[C@H]1C1CC1", "delta_h_relative_to_the_lowest_isomer_listed_kj_per_mol": 3.1}

**C17H19N3O2S**

{"isomer": "OC[C@H](NO)[C@@H](CSc1cccc2ncccc12)c1cc[nH]c1", "delta_h_relative_to_the_lowest_isomer_listed_kj_per_mol": 0.0}
{"isomer": "OC[C@H](NO)[C@H](CSc1cccc2ncccc12)c1cc[nH]c1", "delta_h_relative_to_the_lowest_isomer_listed_kj_per_mol": 5.0}

**C7H12F3N**

{"isomer": "C[C@H]1CCC[C@@H](C(F)(F)F)N1", "delta_h_relative_to_the_lowest_isomer_listed_kj_per_mol": 0.0}
{"isomer": "C[C@H]1CCC[C@H](C(F)(F)F)N1", "delta_h_relative_to_the_lowest_isomer_listed_kj_per_mol": 11.2}